# Isomers, computed (gas phase, 298.15 K)

## C13H15NO2 (±3 kJ/mol)

{"isomer": "Nc1ccc(C2=CCC[C@@H]2CC(=O)O)cc1", "delta_h_relative_to_the_lowest_isomer_listed_kj_per_mol": 0}
{"isomer": "Nc1ccc([C@@H]2CCC=C2CC(=O)O)cc1", "delta_h_relative_to_the_lowest_isomer_listed_kj_per_mol": 8}
{"isomer": "COC(=O)[C@@H]1CCC=C1c1ccc(N)cc1", "delta_h_relative_to_the_lowest_isomer_listed_kj_per_mol": 47}
{"isomer": "COC(=O)C1=CCC[C@@H]1c1ccc(N)cc1", "delta_h_relative_to_the_lowest_isomer_listed_kj_per_mol": 55}
{"isomer": "COc1ccc(C2=CCC[C@@H]2C(N)=O)cc1", "delta_h_relative_to_the_lowest_isomer_listed_kj_per_mol": 57}
{"isomer": "Nc1ccc(/C=C(\\CC(=O)O)C2CC2)cc1", "delta_h_relative_to_the_lowest_isomer_listed_kj_per_mol": 103}
{"isomer": "Nc1ccc(/C(=C\\CC(=O)O)C2CC2)cc1", "delta_h_relative_to_the_lowest_isomer_listed_kj_per_mol": 105}
{"isomer": "CC(=O)O/C(=C\\c1ccc(N)cc1)C1CC1", "delta_h_relative_to_the_lowest_isomer_listed_kj_per_mol": 133}
{"isomer": "COC(=O)/C=C(/c1ccc(N)cc1)C1CC1", "delta_h_relative_to_the_lowest_isomer_listed_kj_per_mol": 145}
{"isomer": "CC(=O)N/C(=C\\Oc1ccccc1)C1CC1", "delta_h_relative_to_the_lowest_isomer_listed_kj_per_mol": 174}
{"isomer": "C=C(C)[C@@H]1CC[C@H]1c1ccc([N+](=O)[O-])cc1", "delta_h_relative_to_the_lowest_isomer_listed_kj_per_mol": 406}
{"isomer": "O=[N+]([O-])c1ccc([C@@H]2CC[C@H]2C2CC2)cc1", "delta_h_relative_to_the_lowest_isomer_listed_kj_per_mol": 446}

## C12H17NO (±1 kJ/mol)

{"isomer": "COC[C@@H]1CC[C@H]1c1ccc(N)cc1", "delta_h_relative_to_the_lowest_isomer_listed_kj_per_mol": 0}
{"isomer": "COC[C@@H]1CC[C@@H]1c1ccc(N)cc1", "delta_h_relative_to_the_lowest_isomer_listed_kj_per_mol": 5}

## C11H12BrN7O2S (±4 kJ/mol)

{"isomer": "C[C@@]1(OCBr)CSCc2nnc(C(=O)Nc3nnn[nH]3)cc21", "delta_h_relative_to_the_lowest_isomer_listed_kj_per_mol": 0}
{"isomer": "COc1nc(Br)c(S[C@@H]2CCCN2)cc1/N=N/c1nnon1", "delta_h_relative_to_the_lowest_isomer_listed_kj_per_mol": 293}

## C12H25BN2O2 (±3 kJ/mol)

{"isomer": "CCC[C@@H]1CCC[C@@H]2CN(C)CN[C@@]12B(O)O", "delta_h_relative_to_the_lowest_isomer_listed_kj_per_mol": 0}
{"isomer": "CC(C)N1CC[C@@H](B(O)O)[C@H]1NC1CCCC1", "delta_h_relative_to_the_lowest_isomer_listed_kj_per_mol": 21}

## C5H12S (±1.2 kJ/mol)

{"isomer": "CC(C)(C)CS", "delta_h_relative_to_the_lowest_isomer_listed_kj_per_mol": 0}
{"isomer": "CCC[C@@H](C)S", "delta_h_relative_to_the_lowest_isomer_listed_kj_per_mol": 10}
{"isomer": "CC(C)CCS", "delta_h_relative_to_the_lowest_isomer_listed_kj_per_mol": 12}
{"isomer": "CSCC(C)C", "delta_h_relative_to_the_lowest_isomer_listed_kj_per_mol": 18}
{"isomer": "CC[C@@H](C)SC", "delta_h_relative_to_the_lowest_isomer_listed_kj_per_mol": 19}
{"isomer": "CCCSCC", "delta_h_relative_to_the_lowest_isomer_listed_kj_per_mol": 24}

## C14H24NO2PS (±1.2 kJ/mol)

{"isomer": "CC(C)[C@@H]1C[C@@H](N)[C@@H](P(C)C)[C@H](S)[C@@H]1C#CC(=O)O", "delta_h_relative_to_the_lowest_isomer_listed_kj_per_mol": 0}
{"isomer": "CC(C)[C@@H]1C[C@@H](N)[C@@H](P(C)C)[C@@H](S)[C@@H]1C#CC(=O)O", "delta_h_relative_to_the_lowest_isomer_listed_kj_per_mol": 6}
{"isomer": "CC(C)[C@@H]1C[C@@H](N)[C@@H](P(C)C)[C@@H](S)[C@H]1C#CC(=O)O", "delta_h_relative_to_the_lowest_isomer_listed_kj_per_mol": 8}
{"isomer": "CC(C)[C@@H]1C[C@@H](N)[C@@H](P(C)C)[C@H](S)[C@H]1C#CC(=O)O", "delta_h_relative_to_the_lowest_isomer_listed_kj_per_mol": 8}

## C13H15NO (±1 kJ/mol)

{"isomer": "CC(C)/C=C/OCc1ccc(C#N)cc1", "delta_h_relative_to_the_lowest_isomer_listed_kj_per_mol": 0}
{"isomer": "CC(C)/C=C\\OCc1ccc(C#N)cc1", "delta_h_relative_to_the_lowest_isomer_listed_kj_per_mol": 3}

## C18H34BNO4 (±1.4 kJ/mol)

{"isomer": "COC(=O)C[C@@H](C)[C@@H]1NC[C@H]2CC[C@@H](B(O)O)C[C@@H]2[C@H]1C(C)(C)C", "delta_h_relative_to_the_lowest_isomer_listed_kj_per_mol": 0}
{"isomer": "COC(=O)C[C@@H](C)[C@@H]1NC[C@H]2CC[C@@H](B(O)O)C[C@@H]2[C@@H]1C(C)(C)C", "delta_h_relative_to_the_lowest_isomer_listed_kj_per_mol": 7}
{"isomer": "COC(=O)C[C@@H](C)[C@@H]1NC[C@@H]2CC[C@H](B(O)O)C[C@H]2[C@@H]1C(C)(C)C", "delta_h_relative_to_the_lowest_isomer_listed_kj_per_mol": 16}
{"isomer": "COC(=O)C[C@@H](C)[C@@H]1NC[C@@H]2CC[C@H](B(O)O)C[C@@H]2[C@@H]1C(C)(C)C", "delta_h_relative_to_the_lowest_isomer_listed_kj_per_mol": 26}